Computed bond dissociation enthalpy by substituent (gas phase, 298.15 K, machine-learned potential, ±1.8 kJ/mol)

substituent,molecule,product,bond dissociation enthalpy (kJ/mol)
mercapto,mercaptocyclopentane (SC1CCCC1),SC1[CH]CCC1 + [H],402
methyl,methylcyclopentane (CC1CCCC1),CC1[CH]CCC1 + [H],404
formyl,formylcyclopentane (O=CC1CCCC1),O=CC1[CH]CCC1 + [H],405
nitro,nitrocyclopentane (O=[N+]([O-])C1CCCC1),O=[N+]([O-])C1[CH]CCC1 + [H],405
benzyl,benzylcyclopentane (c1ccc(CC2CCCC2)cc1),[CH]1CCCC1Cc1ccccc1 + [H],406
hydroxy,hydroxycyclopentane (OC1CCCC1),OC1[CH]CCC1 + [H],406
carboxy,carboxycyclopentane (O=C(O)C1CCCC1),O=C(O)C1[CH]CCC1 + [H],406
cyano,cyanocyclopentane (N#CC1CCCC1),N#CC1[CH]CCC1 + [H],408

substituent,molecule,product,bond dissociation enthalpy (kJ/mol)
propynyl,CC#CC(O)(C#N)CCC,CC#C[C](C#N)CCC + [OH],312
isopropenyl,C=C(C)C(O)(C#N)CCC,C=C(C)[C](C#N)CCC + [OH],313
4-cyanophenyl,CCCC(O)(C#N)c1ccc(C#N)cc1,CCC[C](C#N)c1ccc(C#N)cc1 + [OH],316
4-pyridyl,CCCC(O)(C#N)c1ccncc1,CCC[C](C#N)c1ccncc1 + [OH],320
H,CCCC(O)C#N,CCC[CH]C#N + [OH],355
ethyl,CCCC(O)(C#N)CC,CCC[C](C#N)CC + [OH],358
methylsulfonyl,CCCC(O)(C#N)S(C)(=O)=O,CCC[C](C#N)S(C)(=O)=O + [OH],364
phenoxy,CCCC(O)(C#N)Oc1ccccc1,CCC[C](C#N)Oc1ccccc1 + [OH],370

substituent,molecule,product,bond dissociation enthalpy (kJ/mol)
chloro,OCCCCCCl,OCC[CH]CCCl + [H],408
methoxycarbonyl,COC(=O)CCCCCO,COC(=O)CC[CH]CCO + [H],409
fluoro,OCCCCCF,OCC[CH]CCF + [H],410
carboxy,O=C(O)CCCCCO,O=C(O)CC[CH]CCO + [H],410
nitro,O=[N+]([O-])CCCCCO,O=[N+]([O-])CC[CH]CCO + [H],411
cyano,N#CCCCCCO,N#CCC[CH]CCO + [H],412
bromo,OCCCCCBr,OCC[CH]CCBr + [H],414
trifluoromethyl,OCCCCCC(F)(F)F,OCC[CH]CCC(F)(F)F + [H],416